**Bond dissociation enthalpy by substituent, computed (isolated molecules, 298.15 K, from a machine-learned potential, ±0.02 eV)**

substituent: molecule | product | bond dissociation enthalpy (eV)
- dimethylphosphino: CP(C)CC(N)(C#N)[Si](C)(C)C | CP(C)[CH]C(N)(C#N)[Si](C)(C)C + [H] | 4.103
- phenoxy: C[Si](C)(C)C(N)(C#N)COc1ccccc1 | C[Si](C)(C)C(N)(C#N)[CH]Oc1ccccc1 + [H] | 4.174
- propargyl: C#CCCC(N)(C#N)[Si](C)(C)C | C#CC[CH]C(N)(C#N)[Si](C)(C)C + [H] | 4.257
- bromo: C[Si](C)(C)C(N)(C#N)CBr | C[Si](C)(C)C(N)(C#N)[CH]Br + [H] | 4.329
- H: CC(N)(C#N)[Si](C)(C)C | [CH2]C(N)(C#N)[Si](C)(C)C + [H] | 4.344